# Computed electron affinities of radicals (gas phase, 298.15 K, from a machine-learned potential, ±2 kJ/mol)

radical: anion; electron affinity (kJ/mol)
- CC(C)(C)C[C](C#N)CC=O: CC(C)(C)C[C-](C#N)CC=O; 184.4
- Cc1cccc(C=C[CH]C(=O)O)c1: Cc1cccc(C=C[CH-]C(=O)O)c1; 192.7
- CC(C)(C)CC(C#N)[CH]C=O: CC(C)(C)CC(C#N)[CH-]C=O; 238.7
- Cc1cccc(C=CCC([O])=O)c1: Cc1cccc(C=CCC(=O)[O-])c1; 349.9